A distorted molecule: calculated positions (Å) and forces (eV/Å, ±0.009); atoms in the order of the SMILES, hydrogens last

COc1ccc(C[C@@H](N)O)cc1:

Energy above the relaxed shape: 0.471 eV

25
positions, forces
C -3.762 -0.166 -2.177 -1.150 2.019 -0.986
O -2.856 0.898 -1.911 -0.470 -0.086 -0.134
C -1.878 0.636 -1.031 1.285 -1.418 1.033
C -0.965 1.684 -0.763 -1.188 -0.516 -0.271
C 0.062 1.501 0.134 0.307 -1.434 0.437
C 0.313 0.232 0.756 -1.586 2.120 -1.510
C 1.461 0.057 1.643 0.737 0.882 1.752
C 2.726 -0.178 0.885 1.355 -1.587 -0.394
N 3.862 -0.353 1.766 -1.075 -1.473 1.277
O 2.618 -1.373 0.040 0.120 0.730 0.662
C -0.588 -0.763 0.425 1.411 -2.279 2.159
C -1.663 -0.647 -0.394 -0.966 2.777 -1.842
H -3.279 -0.966 -2.661 0.641 -1.035 -0.594
H -4.550 0.268 -2.849 0.899 -0.430 0.539
H -4.259 -0.492 -1.299 -0.306 -0.357 0.993
H -1.186 2.621 -1.263 0.296 0.020 0.180
H 0.713 2.307 0.372 0.404 0.619 0.079
H 1.653 0.949 2.315 -0.398 -0.778 -0.871
H 1.307 -0.769 2.326 -0.050 -0.372 0.080
H 2.956 0.649 0.240 0.002 0.557 -0.356
H 4.682 -0.574 1.233 0.288 0.046 -0.397
H 3.698 -1.225 2.356 0.174 1.574 -0.991
H 1.834 -1.255 -0.496 -0.232 -0.046 -0.210
H -0.432 -1.754 0.930 -0.159 0.923 -0.575
H -2.312 -1.468 -0.577 -0.336 -0.457 -0.060